## Reaction thermochemistry, calculated (isolated molecules, 298.15 K, ±1.8 to 5 kJ/mol)

{"reaction": "CC(=O)NC1CN(CN)CCO1 + O = CC(=O)O + NCN1CCOC(N)C1", "type": "hydrolysis of the C(=O)-N bond", "heat_of_reaction_kj_per_mol": 6}
{"reaction": "CC(=O)NC1CN(CN)CCO1 + C = CC + NCN1CCOC(NC=O)C1", "type": "exchange of groups with methane", "heat_of_reaction_kj_per_mol": 37}
{"reaction": "CC(=O)NC1CN(CN)CCO1 + ClCl = CC(=O)NC1OCCN(CN)C1Cl + Cl", "type": "chlorination of a saturated carbon", "heat_of_reaction_kj_per_mol": -151}
{"reaction": "CC(=O)NC1CN(CN)CCO1 + ClCl = CC(=O)NC1(Cl)CN(CN)CCO1 + Cl", "type": "chlorination of a saturated carbon", "heat_of_reaction_kj_per_mol": -126}
{"reaction": "COc1cc(OC(C)=O)nc(-c2ccccc2)c1 + ClCl = COc1cc(OC(C)=O)nc(-c2cccc(Cl)c2)c1 + Cl", "type": "chlorination of the aromatic ring", "heat_of_reaction_kj_per_mol": -124}
{"reaction": "COc1cc(OC(C)=O)nc(-c2ccccc2)c1 + C = CC + COc1cc(OC=O)nc(-c2ccccc2)c1", "type": "exchange of groups with methane", "heat_of_reaction_kj_per_mol": 38}
{"reaction": "COc1cc(OC(C)=O)nc(-c2ccccc2)c1 + O[N+](=O)[O-] = COc1cc(OC(C)=O)nc(-c2ccccc2[N+](=O)[O-])c1 + O", "type": "nitration of the aromatic ring with nitric acid", "heat_of_reaction_kj_per_mol": -108}
{"reaction": "COc1cc(OC(C)=O)nc(-c2ccccc2)c1 + ClCl = CC(=O)Oc1cc(OCCl)cc(-c2ccccc2)n1 + Cl", "type": "chlorination of a saturated carbon", "heat_of_reaction_kj_per_mol": -123}
{"reaction": "COc1cc(OC(C)=O)nc(-c2ccccc2)c1 + ClCl = COc1cc(OC(C)=O)nc(-c2ccccc2Cl)c1 + Cl", "type": "chlorination of the aromatic ring", "heat_of_reaction_kj_per_mol": -115}
{"reaction": "COc1cc(OC(C)=O)nc(-c2ccccc2)c1 + O[N+](=O)[O-] = COc1cc(-c2ccccc2)nc(OC(C)=O)c1[N+](=O)[O-] + O", "type": "nitration of the aromatic ring with nitric acid", "heat_of_reaction_kj_per_mol": -90}
{"reaction": "COc1cc(OC(C)=O)nc(-c2ccccc2)c1 + O = CC(=O)O + COc1cc(O)nc(-c2ccccc2)c1", "type": "hydrolysis of the C(=O)-O bond", "heat_of_reaction_kj_per_mol": -31}
{"reaction": "COc1cc(OC(C)=O)nc(-c2ccccc2)c1 + ClCl = COc1cc(OC(=O)CCl)nc(-c2ccccc2)c1 + Cl", "type": "chlorination of a saturated carbon", "heat_of_reaction_kj_per_mol": -96}
{"reaction": "O=C(O)CC#CCCO + C = C#CCCO + CCC(=O)O", "type": "exchange of groups with methane", "heat_of_reaction_kj_per_mol": 20}
{"reaction": "O=C(O)CC#CCCO = C=CC#CCC(=O)O + O", "type": "loss of water", "heat_of_reaction_kj_per_mol": 41}
{"reaction": "O=C(O)CC#CCCO + C = CCC#CCC(=O)O + CO", "type": "exchange of groups with methane", "heat_of_reaction_kj_per_mol": 35}
{"reaction": "O=C(O)CC#CCCO + ClCl = O=C(O)C(Cl)C#CCCO + Cl", "type": "chlorination of a saturated carbon", "heat_of_reaction_kj_per_mol": -84}
{"reaction": "O=C(O)CC#CCCO + CO = COC(=O)CC#CCCO + O", "type": "esterification with methanol", "heat_of_reaction_kj_per_mol": -22}
{"reaction": "O=C(O)CC#CCCO + ClCl = O=C(O)CC#CCC(O)Cl + Cl", "type": "chlorination of a saturated carbon", "heat_of_reaction_kj_per_mol": -131}
{"reaction": "O=C(O)CC#CCCO = O=CCC#CCC(=O)O + [H][H]", "type": "loss of hydrogen from the alcohol", "heat_of_reaction_kj_per_mol": 86}
{"reaction": "O=C(O)CC#CCCO + CN = CNC(=O)CC#CCCO + O", "type": "condensation of the acid with methylamine", "heat_of_reaction_kj_per_mol": -34}
{"reaction": "C1Cc2n[nH]nc2C1 + ClCl = ClC1CCc2n[nH]nc21 + Cl", "type": "chlorination of a saturated carbon", "heat_of_reaction_kj_per_mol": -122}
{"reaction": "C1Cc2n[nH]nc2C1 + ClCl = ClC1Cc2n[nH]nc2C1 + Cl", "type": "chlorination of a saturated carbon", "heat_of_reaction_kj_per_mol": -125}
{"reaction": "c1ncc2nc[nH]c2n1 + ClCl = Clc1nc2cncnc2[nH]1 + Cl", "type": "chlorination of the aromatic ring", "heat_of_reaction_kj_per_mol": -115}
{"reaction": "c1ncc2nc[nH]c2n1 + O[N+](=O)[O-] = O=[N+]([O-])c1ncc2nc[nH]c2n1 + O", "type": "nitration of the aromatic ring with nitric acid", "heat_of_reaction_kj_per_mol": -103}
{"reaction": "c1ncc2nc[nH]c2n1 + O[N+](=O)[O-] = O=[N+]([O-])c1ncnc2[nH]cnc12 + O", "type": "nitration of the aromatic ring with nitric acid", "heat_of_reaction_kj_per_mol": -97}
{"reaction": "c1ncc2nc[nH]c2n1 + ClCl = Clc1ncc2nc[nH]c2n1 + Cl", "type": "chlorination of the aromatic ring", "heat_of_reaction_kj_per_mol": -122}
{"reaction": "NCc1cccc(CO)n1 + ClCl = NC(Cl)c1cccc(CO)n1 + Cl", "type": "chlorination of a saturated carbon", "heat_of_reaction_kj_per_mol": -142}
{"reaction": "NCc1cccc(CO)n1 = NCc1cccc(C=O)n1 + [H][H]", "type": "loss of hydrogen from the alcohol", "heat_of_reaction_kj_per_mol": 73}
{"reaction": "NCc1cccc(CO)n1 + ClCl = NCc1cccc(C(O)Cl)n1 + Cl", "type": "chlorination of a saturated carbon", "heat_of_reaction_kj_per_mol": -141}
{"reaction": "NCc1cccc(CO)n1 + O[N+](=O)[O-] = NCc1nc(CO)ccc1[N+](=O)[O-] + O", "type": "nitration of the aromatic ring with nitric acid", "heat_of_reaction_kj_per_mol": -110}
{"reaction": "NCc1cccc(CO)n1 + O[N+](=O)[O-] = NCc1cc([N+](=O)[O-])cc(CO)n1 + O", "type": "nitration of the aromatic ring with nitric acid", "heat_of_reaction_kj_per_mol": -114}
{"reaction": "NCc1cccc(CO)n1 + C = CN + Cc1cccc(CO)n1", "type": "exchange of groups with methane", "heat_of_reaction_kj_per_mol": 17}
{"reaction": "NCc1cccc(CO)n1 + ClCl = NCc1nc(CO)ccc1Cl + Cl", "type": "chlorination of the aromatic ring", "heat_of_reaction_kj_per_mol": -118}
{"reaction": "CSCC1CC1 + ClCl = CSC(Cl)C1CC1 + Cl", "type": "chlorination of a saturated carbon", "heat_of_reaction_kj_per_mol": -127}
{"reaction": "CSCC1CC1 + C = CC1CC1 + CSC", "type": "exchange of groups with methane", "heat_of_reaction_kj_per_mol": 15}
{"reaction": "CSCC1CC1 + [H][H] = CSCC(C)C", "type": "opening of the three-membered ring with hydrogen", "heat_of_reaction_kj_per_mol": -158}
{"reaction": "CSCC1CC1 + ClCl = ClCSCC1CC1 + Cl", "type": "chlorination of a saturated carbon", "heat_of_reaction_kj_per_mol": -120}
{"reaction": "CSCC1CC1 + [H][H] = CCCCSC", "type": "opening of the three-membered ring with hydrogen", "heat_of_reaction_kj_per_mol": -150}
{"reaction": "CSCC1CC1 + OO = CS(=O)CC1CC1 + O", "type": "oxidation of the sulfur atom with hydrogen peroxide", "heat_of_reaction_kj_per_mol": -220}
{"reaction": "C=CCCc1cccc(CC(C)=O)c1 + C#N = C=CCCc1cccc(CC(C)(O)C#N)c1", "type": "addition of hydrogen cyanide to the carbonyl group", "heat_of_reaction_kj_per_mol": -53}
{"reaction": "C=CCCc1cccc(CC(C)=O)c1 + ClCl = C=CCCc1cc(CC(C)=O)ccc1Cl + Cl", "type": "chlorination of the aromatic ring", "heat_of_reaction_kj_per_mol": -127}
{"reaction": "C=CCCc1cccc(CC(C)=O)c1 + ClCl = C=CCCc1cccc(CC(=O)CCl)c1 + Cl", "type": "chlorination of a saturated carbon", "heat_of_reaction_kj_per_mol": -107}
{"reaction": "C=CCCc1cccc(CC(C)=O)c1 + Br = CC(=O)Cc1cccc(CCCCBr)c1", "type": "addition of hydrogen bromide to the C=C bond", "heat_of_reaction_kj_per_mol": -74}
{"reaction": "C=CCCc1cccc(CC(C)=O)c1 + Cl = CC(=O)Cc1cccc(CCCCCl)c1", "type": "addition of hydrogen chloride to the C=C bond", "heat_of_reaction_kj_per_mol": -65}
{"reaction": "C=CCCc1cccc(CC(C)=O)c1 + CO = C=CCCc1cccc(CC(C)(O)OC)c1", "type": "addition of methanol to the carbonyl group", "heat_of_reaction_kj_per_mol": -42}
{"reaction": "C=CCCc1cccc(CC(C)=O)c1 + O[N+](=O)[O-] = C=CCCc1ccc([N+](=O)[O-])c(CC(C)=O)c1 + O", "type": "nitration of the aromatic ring with nitric acid", "heat_of_reaction_kj_per_mol": -124}
{"reaction": "C=CCCc1cccc(CC(C)=O)c1 + NO = C=CCCc1cccc(CC(C)=NO)c1 + O", "type": "oxime formation", "heat_of_reaction_kj_per_mol": -47}
{"reaction": "Cc1cnccc1C(=O)O + ClCl = O=C(O)c1ccncc1CCl + Cl", "type": "chlorination of a saturated carbon", "heat_of_reaction_kj_per_mol": -107}
{"reaction": "Cc1cnccc1C(=O)O + CN = CNC(=O)c1ccncc1C + O", "type": "condensation of the acid with methylamine", "heat_of_reaction_kj_per_mol": -28}
{"reaction": "Cc1cnccc1C(=O)O + C = Cc1ccncc1C + O=CO", "type": "exchange of groups with methane", "heat_of_reaction_kj_per_mol": 26}
{"reaction": "Cc1cnccc1C(=O)O + ClCl = Cc1cnc(Cl)cc1C(=O)O + Cl", "type": "chlorination of the aromatic ring", "heat_of_reaction_kj_per_mol": -126}
{"reaction": "Cc1cnccc1C(=O)O + O[N+](=O)[O-] = Cc1c(C(=O)O)ccnc1[N+](=O)[O-] + O", "type": "nitration of the aromatic ring with nitric acid", "heat_of_reaction_kj_per_mol": -106}
{"reaction": "Cc1cnccc1C(=O)O + CO = COC(=O)c1ccncc1C + O", "type": "esterification with methanol", "heat_of_reaction_kj_per_mol": -21}
{"reaction": "Cc1cnccc1C(=O)O + ClCl = Cc1cncc(Cl)c1C(=O)O + Cl", "type": "chlorination of the aromatic ring", "heat_of_reaction_kj_per_mol": -102}
{"reaction": "Cc1cnccc1C(=O)O = Cc1cccnc1 + O=C=O", "type": "loss of carbon dioxide", "heat_of_reaction_kj_per_mol": -27}
{"reaction": "Sc1cc(C2CC2)on1 + O[N+](=O)[O-] = O=[N+]([O-])c1c(S)noc1C1CC1 + O", "type": "nitration of the aromatic ring with nitric acid", "heat_of_reaction_kj_per_mol": -114}
{"reaction": "Sc1cc(C2CC2)on1 + ClCl = Sc1noc(C2CC2)c1Cl + Cl", "type": "chlorination of the aromatic ring", "heat_of_reaction_kj_per_mol": -105}
{"reaction": "Sc1cc(C2CC2)on1 + ClCl = Sc1cc(C2(Cl)CC2)on1 + Cl", "type": "chlorination of a saturated carbon", "heat_of_reaction_kj_per_mol": -111}
{"reaction": "Sc1cc(C2CC2)on1 + [H][H] = CC(C)c1cc(S)no1", "type": "opening of the three-membered ring with hydrogen", "heat_of_reaction_kj_per_mol": -158}
{"reaction": "Sc1cc(C2CC2)on1 + ClCl = Sc1cc(C2CC2Cl)on1 + Cl", "type": "chlorination of a saturated carbon", "heat_of_reaction_kj_per_mol": -107}
{"reaction": "Sc1cc(C2CC2)on1 + [H][H] = CCCc1cc(S)no1", "type": "opening of the three-membered ring with hydrogen", "heat_of_reaction_kj_per_mol": -153}
{"reaction": "C#CCC(C)C(F)(F)F + C = C#CCCC(F)(F)F + CC", "type": "exchange of groups with methane", "heat_of_reaction_kj_per_mol": 19}
{"reaction": "C#CCC(C)C(F)(F)F + [H][H] = C=CCC(C)C(F)(F)F", "type": "hydrogenation of the C#C bond to C=C", "heat_of_reaction_kj_per_mol": -169}
{"reaction": "C#CCC(C)C(F)(F)F + ClCl = C#CCC(CCl)C(F)(F)F + Cl", "type": "chlorination of a saturated carbon", "heat_of_reaction_kj_per_mol": -105}
{"reaction": "C#CCC(C)C(F)(F)F + ClCl = C#CC(Cl)C(C)C(F)(F)F + Cl", "type": "chlorination of a saturated carbon", "heat_of_reaction_kj_per_mol": -100}
{"reaction": "C#CCC(C)C(F)(F)F + C = C#CCC + CCC(F)(F)F", "type": "exchange of groups with methane", "heat_of_reaction_kj_per_mol": 13}
{"reaction": "CC(=O)OCNc1cccc(S)c1 + ClCl = CC(=O)OCNc1ccc(Cl)c(S)c1 + Cl", "type": "chlorination of the aromatic ring", "heat_of_reaction_kj_per_mol": -122}
{"reaction": "CC(=O)OCNc1cccc(S)c1 + ClCl = CC(=O)OC(Cl)Nc1cccc(S)c1 + Cl", "type": "chlorination of a saturated carbon", "heat_of_reaction_kj_per_mol": -116}
{"reaction": "CC(=O)OCNc1cccc(S)c1 + ClCl = CC(=O)OCNc1cc(S)cc(Cl)c1 + Cl", "type": "chlorination of the aromatic ring", "heat_of_reaction_kj_per_mol": -123}
{"reaction": "CC(=O)OCNc1cccc(S)c1 + O = CC(=O)O + OCNc1cccc(S)c1", "type": "hydrolysis of the C(=O)-O bond", "heat_of_reaction_kj_per_mol": 20}
{"reaction": "CC(=O)OCNc1cccc(S)c1 + C = CC + O=COCNc1cccc(S)c1", "type": "exchange of groups with methane", "heat_of_reaction_kj_per_mol": 44}
{"reaction": "CC(=O)OCNc1cccc(S)c1 + O[N+](=O)[O-] = CC(=O)OCNc1cc(S)ccc1[N+](=O)[O-] + O", "type": "nitration of the aromatic ring with nitric acid", "heat_of_reaction_kj_per_mol": -129}
{"reaction": "CC(=O)OCNc1cccc(S)c1 + O[N+](=O)[O-] = CC(=O)OCNc1cc(S)cc([N+](=O)[O-])c1 + O", "type": "nitration of the aromatic ring with nitric acid", "heat_of_reaction_kj_per_mol": -126}
{"reaction": "CC(=O)OCNc1cccc(S)c1 + ClCl = O=C(CCl)OCNc1cccc(S)c1 + Cl", "type": "chlorination of a saturated carbon", "heat_of_reaction_kj_per_mol": -95}